Bond strengths of CCCN(C)C(=O)CS(C)(=O)=O, calculated (isolated molecules, 298.15 K, ±2 kJ/mol)

| bond | radicals formed | bond dissociation enthalpy (kJ/mol) |
| --- | --- | --- |
| C-S | [CH2]C(=O)N(C)CCC + C[S](=O)=O | 293 |
| C-S | CCCN(C)C(=O)C[S](=O)=O + methyl radical ([CH3]) | 313 |
| C-C | ethyl radical ([CH2]C) + [CH2]N(C)C(=O)CS(C)(=O)=O | 348 |
| C-C | CCCN(C)[C]=O + [CH2]S(C)(=O)=O | 374 |
| C-C | methyl radical ([CH3]) + [CH2]CN(C)C(=O)CS(C)(=O)=O | 380 |
| C-N | CCC[N]C(=O)CS(C)(=O)=O + methyl radical ([CH3]) | 383 |
| C-N | [CH2]CC + C[N]C(=O)CS(C)(=O)=O | 385 |
| C-H | [CH2]N(CCC)C(=O)CS(C)(=O)=O + hydrogen atom ([H]) | 391 |
| C-H | CC[CH]N(C)C(=O)CS(C)(=O)=O + hydrogen atom ([H]) | 398 |
| C-N | CCC[N]C + CS(=O)(=O)C[C]=O | 402 |
| C-H | C[CH]CN(C)C(=O)CS(C)(=O)=O + hydrogen atom ([H]) | 413 |
| C-H | CCCN(C)C(=O)[CH]S(C)(=O)=O + hydrogen atom ([H]) | 424 |
| C-H | [CH2]CCN(C)C(=O)CS(C)(=O)=O + hydrogen atom ([H]) | 428 |
| C-H | [CH2]S(=O)(=O)CC(=O)N(C)CCC + hydrogen atom ([H]) | 437 |